Electron affinities of radicals (calculated, isolated molecules, 298.15 K, from a machine-learned potential, ±1.9 kJ/mol)

radical,anion,electron affinity (kJ/mol)
C=CC1CC1CC[O],C=CC1CC1CC[O-],182.4
C[C](C(=O)O)P(C)C,C[C-](C(=O)O)P(C)C,188.2
CSC1[CH]C(=O)C=CC1,CSC1[CH-]C(=O)C=CC1,199.7
[O]C(O)CC(F)F,[O-]C(O)CC(F)F,276.9
[CH2]S(=O)CC(=O)C(=O)O,[CH2-]S(=O)CC(=O)C(=O)O,290.3
CS(=O)[CH]C(=O)C(=O)O,CS(=O)[CH-]C(=O)C(=O)O,341.4
CC(C([O])=O)P(C)C,CC(C(=O)[O-])P(C)C,342.3